Computed acidities (isolated molecules, 298.15 K, machine-learned potential, ±2 kJ/mol)

O=C(O)C(CCl)C(=O)O:

{"ion_formed": "O=C([O-])C(CCl)C(=O)O", "atom": "O", "deprotonation_enthalpy_kj_per_mol": 1317}
{"ion_formed": "O=C(O)[C-](CCl)C(=O)O", "atom": "C", "deprotonation_enthalpy_kj_per_mol": 1347}

O=C(O)C(Cl)C(=O)O:

{"ion_formed": "O=C([O-])C(Cl)C(=O)O", "atom": "O", "deprotonation_enthalpy_kj_per_mol": 1305}
{"ion_formed": "O=C(O)[C-](Cl)C(=O)O", "atom": "C", "deprotonation_enthalpy_kj_per_mol": 1345}

O=C(O)C(OC(F)(F)F)C(=O)O:

{"ion_formed": "O=C([O-])C(OC(F)(F)F)C(=O)O", "atom": "O", "deprotonation_enthalpy_kj_per_mol": 1292}
{"ion_formed": "O=C(O)[C-](OC(F)(F)F)C(=O)O", "atom": "C", "deprotonation_enthalpy_kj_per_mol": 1339}

O=C(O)C([SiH3])C(=O)O:

{"ion_formed": "O=C([O-])C([SiH3])C(=O)O", "atom": "O", "deprotonation_enthalpy_kj_per_mol": 1328}
{"ion_formed": "O=C(O)[C-]([SiH3])C(=O)O", "atom": "C", "deprotonation_enthalpy_kj_per_mol": 1358}

O=C(O)CC(C(=O)O)C(=O)O:

{"ion_formed": "O=C(O)CC(C(=O)[O-])C(=O)O", "atom": "O", "deprotonation_enthalpy_kj_per_mol": 1319}
{"ion_formed": "O=C(O)C[C-](C(=O)O)C(=O)O", "atom": "C", "deprotonation_enthalpy_kj_per_mol": 1373}
{"ion_formed": "O=C(O)[CH-]C(C(=O)O)C(=O)O", "atom": "C", "deprotonation_enthalpy_kj_per_mol": 1437}

C#CC1=CC(=O)C=CC1=O:

{"ion_formed": "[C-]#CC1=CC(=O)C=CC1=O", "atom": "C", "deprotonation_enthalpy_kj_per_mol": 1497}